**Vibrations, calculated (gas phase, harmonic)**

F[C@H]1NCS[C@@H]1/N=C/[C@H]1CCSCS1, C8H13FN2S3:

Frequencies (harmonic, cm-1): 27, 35, 51, 88, 103, 154, 178, 189, 219, 264, 281, 328, 338, 379, 390, 479, 501, 509, 560, 647, 654, 677, 706, 714, 740, 768, 775, 815, 836, 873, 935, 956, 960, 971, 993, 1013, 1050, 1058, 1094, 1111, 1142, 1160, 1193, 1208, 1215, 1222, 1235, 1257, 1289, 1298, 1319, 1332, 1339, 1375, 1388, 1404, 1447, 1479, 1482, 1502, 1511, 1710, 3048, 3050, 3050, 3061, 3073, 3091, 3110, 3112, 3119, 3120, 3132, 3151, 3530
Zero-point energy: 133.8 kcal/mol
Entropy at 298.15 K (vibrations below 60 cm^-1 counted as 60): 500.5 J/(mol K)
Rotational constants (GHz): 0.995, 0.264, 0.253

CCO[C@H](C)c1ncno1, C6H10N2O2:

Frequencies (harmonic, cm-1): 31, 61, 77, 155, 192, 204, 240, 260, 340, 354, 492, 534, 652, 697, 784, 826, 873, 917, 922, 962, 971, 1009, 1040, 1102, 1124, 1170, 1175, 1186, 1202, 1260, 1314, 1328, 1357, 1369, 1408, 1415, 1446, 1492, 1493, 1503, 1508, 1522, 1530, 1623, 2995, 3026, 3032, 3053, 3056, 3135, 3140, 3142, 3150, 3275
Zero-point energy: 103.1 kcal/mol
Entropy at 298.15 K (vibrations below 60 cm^-1 counted as 60): 417.5 J/(mol K)
Rotational constants (GHz): 2.149, 0.931, 0.774

CN(C[C@H](Cl)C(=O)O[C@H]1C[C@H]2CCCO[C@H]21)c1nscc1N, C14H20ClN3O3S:

Frequencies (harmonic, cm-1): 15, 23, 38, 52, 61, 83, 106, 132, 141, 158, 173, 183, 217, 231, 235, 246, 292, 320, 327, 333, 346, 373, 383, 408, 416, 443, 466, 483, 508, 515, 540, 583, 621, 642, 654, 677, 729, 739, 747, 772, 783, 796, 835, 852, 859, 872, 878, 892, 926, 937, 942, 948, 976, 1002, 1036, 1043, 1048, 1083, 1095, 1111, 1117, 1144, 1148, 1157, 1166, 1187, 1197, 1222, 1240, 1246, 1248, 1258, 1274, 1276, 1282, 1290, 1294, 1324, 1330, 1355, 1364, 1368, 1384, 1396, 1409, 1414, 1422, 1436, 1459, 1483, 1491, 1494, 1496, 1497, 1502, 1511, 1528, 1610, 1680, 1764, 2985, 3013, 3015, 3026, 3045, 3053, 3070, 3074, 3085, 3095, 3096, 3114, 3116, 3121, 3126, 3150, 3167, 3236, 3500, 3631
Zero-point energy: 215.2 kcal/mol
Entropy at 298.15 K (vibrations below 60 cm^-1 counted as 60): 625.4 J/(mol K)
Rotational constants (GHz): 0.476, 0.120, 0.111

CN(C[C@H](Cl)C(=O)O[C@H]1C[C@@H]2CCCO[C@H]21)c1nscc1N, C14H20ClN3O3S:

Frequencies (harmonic, cm-1): 3, 19, 46, 55, 60, 78, 80, 98, 149, 157, 174, 187, 212, 223, 235, 256, 279, 287, 297, 313, 330, 354, 363, 385, 421, 423, 464, 489, 513, 523, 526, 582, 603, 612, 669, 722, 730, 744, 757, 778, 788, 794, 839, 847, 867, 873, 881, 892, 897, 913, 946, 974, 992, 1015, 1031, 1044, 1058, 1078, 1093, 1132, 1139, 1151, 1152, 1172, 1183, 1187, 1195, 1198, 1206, 1211, 1231, 1246, 1263, 1270, 1286, 1294, 1304, 1324, 1325, 1344, 1377, 1382, 1392, 1397, 1409, 1421, 1424, 1438, 1449, 1479, 1484, 1489, 1502, 1502, 1503, 1510, 1529, 1602, 1664, 1807, 2955, 2996, 2999, 3025, 3043, 3056, 3064, 3082, 3086, 3096, 3099, 3104, 3126, 3135, 3140, 3144, 3154, 3243, 3495, 3615
Zero-point energy: 214.8 kcal/mol
Entropy at 298.15 K (vibrations below 60 cm^-1 counted as 60): 632.5 J/(mol K)
Rotational constants (GHz): 0.285, 0.209, 0.148